Deprotonation enthalpies, computed (gas phase, 298.15 K, ±0.03 eV):

C=CC(NC=CCOC)c1ccc([N+](=O)[O-])cc1:

ion formed,atom,deprotonation enthalpy (eV)
C=CC([N-]C=CCOC)c1ccc([N+](=O)[O-])cc1,N,15.171

O=CCC(=O)Nc1cccc(C=O)c1:

ion formed,atom,deprotonation enthalpy (eV)
O=C[CH-]C(=O)Nc1cccc(C=O)c1,C,14.051
O=CCC(=O)[N-]c1cccc(C=O)c1,N,14.504

COc1cc(SC2(N(C)C)CCCCN2)c(C(C)=O)cc1C=O:

ion formed,atom,deprotonation enthalpy (eV)
[CH2-]C(=O)c1cc(C=O)c(OC)cc1SC1(N(C)C)CCCCN1,C,15.242

C#CCCCC(C)C:

ion formed,atom,deprotonation enthalpy (eV)
[C-]#CCCCC(C)C,C,16.452